# Enthalpies of isomers, computed (isolated molecules, 298.15 K, machine-learned potential, ±1.2 kJ/mol)

## C5H11NO2

isomer                 relative enthalpy (kJ/mol)
CO[C@@H]1C[C@H](N)CO1  0.0
CC(=O)COCCN            0.8
OC[C@@H]1CCN(O)C1      106.7

## C7H11ClO2

isomer                        relative enthalpy (kJ/mol)
O=C(O)[C@@H]1CCC[C@@H](Cl)C1  0.0
O=C(O)[C@@H]1CCC[C@H](Cl)C1   1.4

## C8H18O4Si

isomer                                 relative enthalpy (kJ/mol)
CC(=O)OC[C@@H](O)[C@@H](O)[Si](C)(C)C  0.0
CC(=O)OC[C@@H](O)[C@H](O)[Si](C)(C)C   1.0

## C17H30N4OS2

isomer                                                        relative enthalpy (kJ/mol)
CC(C)(C)[C@@H]1C[C@@H](NN)CCN([C@@H](O)[C@H]2CSc3ncsc3C2)C1   0.0
CC(C)(C)[C@@H]1C[C@@H](NN)CCN([C@H](O)[C@H]2CSc3ncsc3C2)C1    2.2
CC(C)(C)[C@@H]1C[C@@H](NN)CCN([C@H](O)[C@@H]2CSc3ncsc3C2)C1   6.5
CC(C)(C)[C@@H]1C[C@@H](NN)CCN([C@@H](O)[C@@H]2CSc3ncsc3C2)C1  11.0